# Calculated dissociation curves of [SiH3][C@@H]1C=CCC1 and acetylene, C#C, C···C (isolated molecules, molecules kept rigid in the shapes that they have in contact, zero with the same shapes far apart, machine-learned potential, ±0.1 kcal/mol)

distance (Å)  interaction energy (kcal/mol)
3.14          -1.3
3.34          -2.6
3.54          -2.8
3.74          -2.7
3.94          -2.3
4.24          -1.8
4.54          -1.3
5.04          -0.8
5.54          -0.5
6.54          -0.2
7.54          -0.1
9.54          0.0